Calculated reaction energies (gas phase, 298.15 K, ±0.8 kcal/mol):

reaction,ΔH (kcal/mol)
NCc1nc(-c2ccccc2)cs1 + nitric acid (O[N+](=O)[O-]) → NCc1nc(-c2ccccc2)c([N+](=O)[O-])s1 + water (O),-21.0
NCc1nc(-c2ccccc2)cs1 + chlorine (ClCl) → NCc1nc(-c2ccccc2Cl)cs1 + hydrogen chloride (Cl),-27.5
NCc1nc(-c2ccccc2)cs1 + nitric acid (O[N+](=O)[O-]) → NCc1nc(-c2ccc([N+](=O)[O-])cc2)cs1 + water (O),-30.7
NCc1nc(-c2ccccc2)cs1 + methane (C) → methylamine (CN) + Cc1nc(-c2ccccc2)cs1,4.0